# Bond strengths of NC1CCCCC1Br (computed, isolated molecules, 298.15 K, some bonds left out, from a machine-learned potential, ±1.9 kJ/mol)

bond,radicals formed,bond dissociation enthalpy (kJ/mol)
C-Br,NC1[CH]CCCC1 + [Br],309
C-N,[NH2] + BrC1[CH]CCCC1,354
C-H,NC1CCC[CH]C1Br + [H],405
C-H,NC1CCCC[C]1Br + [H],414
C-H,NC1CC[CH]CC1Br + [H],416
C-H,NC1C[CH]CCC1Br + [H],416
C-H,NC1[CH]CCCC1Br + [H],417
N-H,[NH]C1CCCCC1Br + [H],425